## Bond dissociation enthalpies, computed (isolated molecules, 298.15 K, some bonds left out, from a machine-learned potential, ±0.02 eV)

### C#Cc1ccc2nc(C)[nH]c2c1

| bond | radicals formed | bond dissociation enthalpy (eV) |
| --- | --- | --- |
| C-C | [C]#C + Cc1nc2cc[c]cc2[nH]1 | 6.087 |
| C-C | C#Cc1ccc2n[c][nH]c2c1 + [CH3] | 4.779 |
| C-H | C#Cc1[c]cc2nc(C)[nH]c2c1 + [H] | 4.954 |
| C-H | C#Cc1c[c]c2nc(C)[nH]c2c1 + [H] | 4.971 |
| C-H | C#Cc1ccc2nc([CH2])[nH]c2c1 + [H] | 3.919 |
| C-H | C#Cc1[c]c2[nH]c(C)nc2cc1 + [H] | 4.969 |

### C#Cc1ccc2nc(C3CC3)[nH]c2c1

| bond | radicals formed | bond dissociation enthalpy (eV) |
| --- | --- | --- |
| C-C | [C]#C + [c]1ccc2nc(C3CC3)[nH]c2c1 | 6.094 |
| C-C | C#Cc1ccc2n[c][nH]c2c1 + [CH]1CC1 | 5.214 |
| C-H | [C]#Cc1ccc2nc(C3CC3)[nH]c2c1 + [H] | 5.547 |
| C-H | C#Cc1[c]cc2nc(C3CC3)[nH]c2c1 + [H] | 4.952 |
| C-H | C#Cc1c[c]c2nc(C3CC3)[nH]c2c1 + [H] | 4.970 |
| C-H | C#Cc1ccc2nc([C]3CC3)[nH]c2c1 + [H] | 4.350 |
| C-H | C#Cc1ccc2nc(C3[CH]C3)[nH]c2c1 + [H] | 4.726 |
| N-H | C#Cc1ccc2c(c1)[N]C(C1CC1)=N2 + [H] | 4.153 |
| C-H | C#Cc1[c]c2[nH]c(C3CC3)nc2cc1 + [H] | 4.968 |

### C#Cc1ccc2nc(C=C)[nH]c2c1

| bond | radicals formed | bond dissociation enthalpy (eV) |
| --- | --- | --- |
| C-C | [C]#C + C=Cc1nc2cc[c]cc2[nH]1 | 6.085 |
| C-C | C#Cc1ccc2n[c][nH]c2c1 + [CH]=C | 5.304 |
| C-H | [C]#Cc1ccc2nc(C=C)[nH]c2c1 + [H] | 5.581 |
| C-H | C#Cc1[c]cc2nc(C=C)[nH]c2c1 + [H] | 4.958 |
| C-H | C#Cc1c[c]c2nc(C=C)[nH]c2c1 + [H] | 4.978 |
| C-H | C#Cc1ccc2nc([C]=C)[nH]c2c1 + [H] | 4.630 |
| C-H | [CH]=Cc1nc2ccc(C#C)cc2[nH]1 + [H] | 4.802 |
| N-H | C#Cc1ccc2c(c1)[N]C(C=C)=N2 + [H] | 4.139 |
| C-H | C#Cc1[c]c2[nH]c(C=C)nc2cc1 + [H] | 4.976 |

### C#Cc1ccc2nc(CN)[nH]c2c1

| bond | radicals formed | bond dissociation enthalpy (eV) |
| --- | --- | --- |
| C-C | [C]#C + NCc1nc2cc[c]cc2[nH]1 | 6.090 |
| C-C | C#Cc1ccc2n[c][nH]c2c1 + [CH2]N | 4.503 |
| C-N | C#Cc1ccc2nc([CH2])[nH]c2c1 + [NH2] | 3.276 |
| C-H | [C]#Cc1ccc2nc(CN)[nH]c2c1 + [H] | 5.558 |
| C-H | C#Cc1[c]cc2nc(CN)[nH]c2c1 + [H] | 4.951 |
| C-H | C#Cc1c[c]c2nc(CN)[nH]c2c1 + [H] | 4.967 |
| C-H | C#Cc1ccc2nc([CH]N)[nH]c2c1 + [H] | 3.617 |
| N-H | C#Cc1ccc2nc(C[NH])[nH]c2c1 + [H] | 4.337 |
| N-H | C#Cc1ccc2c(c1)[N]C(CN)=N2 + [H] | 4.380 |
| C-H | C#Cc1[c]c2[nH]c(CN)nc2cc1 + [H] | 4.972 |

### C#Cc1ccc2nc(CO)[nH]c2c1

| bond | radicals formed | bond dissociation enthalpy (eV) |
| --- | --- | --- |
| C-C | [C]#C + OCc1nc2cc[c]cc2[nH]1 | 6.085 |
| C-C | C#Cc1ccc2n[c][nH]c2c1 + [CH2]O | 4.596 |
| C-O | C#Cc1ccc2nc([CH2])[nH]c2c1 + [OH] | 3.554 |
| C-H | [C]#Cc1ccc2nc(CO)[nH]c2c1 + [H] | 5.564 |
| C-H | C#Cc1[c]cc2nc(CO)[nH]c2c1 + [H] | 4.950 |
| C-H | C#Cc1c[c]c2nc(CO)[nH]c2c1 + [H] | 4.968 |
| C-H | C#Cc1ccc2nc([CH]O)[nH]c2c1 + [H] | 3.632 |
| O-H | C#Cc1ccc2nc(C[O])[nH]c2c1 + [H] | 4.553 |
| N-H | C#Cc1ccc2c(c1)[N]C(CO)=N2 + [H] | 4.399 |
| C-H | C#Cc1[c]c2[nH]c(CO)nc2cc1 + [H] | 4.973 |

### C#Cc1ccc2nc(Cc3ccccc3)[nH]c2c1

| bond | radicals formed | bond dissociation enthalpy (eV) |
| --- | --- | --- |
| C-C | [C]#C + [c]1ccc2nc(Cc3ccccc3)[nH]c2c1 | 6.092 |
| C-C | C#Cc1ccc2n[c][nH]c2c1 + [CH2]c1ccccc1 | 4.262 |
| C-C | C#Cc1ccc2nc([CH2])[nH]c2c1 + [c]1ccccc1 | 3.987 |
| C-H | [C]#Cc1ccc2nc(Cc3ccccc3)[nH]c2c1 + [H] | 5.559 |
| C-H | C#Cc1[c]cc2nc(Cc3ccccc3)[nH]c2c1 + [H] | 4.954 |
| C-H | C#Cc1c[c]c2nc(Cc3ccccc3)[nH]c2c1 + [H] | 4.971 |
| C-H | C#Cc1ccc2nc([CH]c3ccccc3)[nH]c2c1 + [H] | 3.597 |
| C-H | C#Cc1ccc2nc(Cc3[c]cccc3)[nH]c2c1 + [H] | 4.886 |
| C-H | C#Cc1ccc2nc(Cc3c[c]ccc3)[nH]c2c1 + [H] | 4.890 |
| C-H | C#Cc1ccc2nc(Cc3cc[c]cc3)[nH]c2c1 + [H] | 4.904 |
| N-H | C#Cc1ccc2c(c1)[N]C(Cc1ccccc1)=N2 + [H] | 4.271 |
| C-H | C#Cc1[c]c2[nH]c(Cc3ccccc3)nc2cc1 + [H] | 4.974 |

### C#Cc1ccc2nc(N(C)C)[nH]c2c1

| bond | radicals formed | bond dissociation enthalpy (eV) |
| --- | --- | --- |
| C-C | [C]#C + CN(C)c1nc2cc[c]cc2[nH]1 | 6.110 |
| C-N | C#Cc1ccc2n[c][nH]c2c1 + C[N]C | 4.545 |
| C-N | C#Cc1ccc2nc([N]C)[nH]c2c1 + [CH3] | 2.960 |
| C-H | [C]#Cc1ccc2nc(N(C)C)[nH]c2c1 + [H] | 5.455 |
| C-H | C#Cc1[c]cc2nc(N(C)C)[nH]c2c1 + [H] | 4.947 |
| C-H | C#Cc1c[c]c2nc(N(C)C)[nH]c2c1 + [H] | 4.969 |
| C-H | C#Cc1ccc2nc(N([CH2])C)[nH]c2c1 + [H] | 3.960 |
| N-H | C#Cc1ccc2c(c1)[N]C(N(C)C)=N2 + [H] | 3.597 |
| C-H | C#Cc1[c]c2[nH]c(N(C)C)nc2cc1 + [H] | 4.965 |

### C#Cc1ccc2nc(NC(C)=O)[nH]c2c1

| bond | radicals formed | bond dissociation enthalpy (eV) |
| --- | --- | --- |
| C-C | [C]#C + CC(=O)Nc1nc2cc[c]cc2[nH]1 | 6.092 |
| C-N | C#Cc1ccc2n[c][nH]c2c1 + CC([NH])=O | 5.277 |
| C-N | C#Cc1ccc2nc([NH])[nH]c2c1 + C[C]=O | 3.600 |
| C-C | C#Cc1ccc2nc(N[C]=O)[nH]c2c1 + [CH3] | 3.978 |
| C-H | [C]#Cc1ccc2nc(NC(C)=O)[nH]c2c1 + [H] | 5.551 |
| C-H | C#Cc1[c]cc2nc(NC(C)=O)[nH]c2c1 + [H] | 4.952 |
| C-H | C#Cc1c[c]c2nc(NC(C)=O)[nH]c2c1 + [H] | 4.972 |
| C-H | C#Cc1ccc2nc(NC([CH2])=O)[nH]c2c1 + [H] | 4.240 |
| N-H | C#Cc1ccc2c(c1)[N]C(NC(C)=O)=N2 + [H] | 4.133 |
| C-H | C#Cc1[c]c2[nH]c(NC(C)=O)nc2cc1 + [H] | 4.988 |